**Conformers of O[C@@H]1CCC[C@@H](C#CN2CCCC2)CCC1, computed (isolated molecules, atoms numbered as in the SMILES, hydrogens last, ±0.004 eV)**

conformer: shape, relative energy (eV)
1: H17-O1-C2-C3 -51°, 0.000
2: H17-O1-C2-C3 59°, 0.026
3: H17-O1-C2-C3 172°, 0.075
4: H17-O1-C2-C3 172°, 0.083
5: H17-O1-C2-C3 56°, 0.096